## Enthalpies of isomers of C12H17N (computed, isolated molecules, 298.15 K, ±0.2 kcal/mol)

isomer: enthalpy above the lowest of these (kcal/mol)
N#CC[C@H]1CCC=C[C@@H]1C1CCC1: 0.0
N#CC[C@H]1CCC=C[C@H]1C1CCC1: 0.4